## Heats of reaction, calculated (isolated molecules, 298.15 K, machine-learned potential, ±0.7 kcal/mol)

reaction: type; ΔH (kcal/mol)
- CNS(C)(=O)=O + ClCl (chlorine) -> CS(=O)(=O)NCCl + Cl (hydrogen chloride): chlorination of a saturated carbon; -30.7
- CNS(C)(=O)=O + ClCl (chlorine) -> CNS(=O)(=O)CCl + Cl (hydrogen chloride): chlorination of a saturated carbon; -23.9
- COC(=O)CNS(=O)(=O)CBr + ClCl (chlorine) -> O=C(CNS(=O)(=O)CBr)OCCl + Cl (hydrogen chloride): chlorination of a saturated carbon; -26.1
- COC(=O)CNS(=O)(=O)CBr + ClCl (chlorine) -> COC(=O)CNS(=O)(=O)C(Cl)Br + Cl (hydrogen chloride): chlorination of a saturated carbon; -22.7
- COC(=O)CNS(=O)(=O)CC#N + ClCl (chlorine) -> COC(=O)CNS(=O)(=O)C(Cl)C#N + Cl (hydrogen chloride): chlorination of a saturated carbon; -18.7
- COC(=O)CNS(=O)(=O)CC#N + ClCl (chlorine) -> N#CCS(=O)(=O)NCC(=O)OCCl + Cl (hydrogen chloride): chlorination of a saturated carbon; -25.5
- COC(=O)CNS(=O)(=O)CC(=O)O + O (water) -> CO (methanol) + O=C(O)CNS(=O)(=O)CC(=O)O: hydrolysis of the C(=O)-O bond; 6.2
- COC(=O)CNS(=O)(=O)CC(=O)O -> COC(=O)CNS(C)(=O)=O + O=C=O (carbon dioxide): loss of carbon dioxide; -9.1